Bond lengths and angles of C[Si](C)(C)[C@@H]1NCC[C@H]2CO[C@H]21 (calculated, gas phase, atoms numbered as in the SMILES, hydrogens last)

bond,length (Å)
C1-Si2,1.873
Si2-C3,1.866
Si2-C4,1.864
Si2-C5,1.889
C5-N6,1.468
N6-C7,1.459
C7-C8,1.527
C8-C9,1.518
C9-C10,1.533
C10-O11,1.447
O11-C12,1.452
C12-C5,1.535
C12-C9,1.542
C1-H13,1.092
C1-H14,1.091
C1-H15,1.091
C3-H16,1.091
C3-H17,1.091
C3-H18,1.091
C4-H19,1.090
C4-H20,1.091
C4-H21,1.091
C5-H22,1.097
N6-H23,1.014
C7-H24,1.090
C7-H25,1.093
C8-H26,1.093
C8-H27,1.093
C9-H28,1.089
C10-H29,1.088
C10-H30,1.094
C12-H31,1.093

angle,value (degrees)
C1-Si2-C3,110.1
C1-Si2-C4,110.1
C1-Si2-C5,108.2
C3-Si2-C4,110.6
C3-Si2-C5,108.4
C4-Si2-C5,109.3
Si2-C5-N6,110.5
Si2-C5-C12,113.4
N6-C5-C12,113.8
C5-N6-C7,111.4
N6-C7-C8,113.4
C7-C8-C9,112.6
C8-C9-C10,121.8
C8-C9-C12,118.8